## Geometry (computed, isolated molecules, Å, at the energy minimum)

### CN(C)/C=C/CCCO, C7H15NO

Rotational constants (GHz): 2.894, 0.767, 0.712

24
C7H15NO
H 1.8215 0.6322 -1.3363
H -3.3224 -1.2957 0.6351
H -1.6755 -1.3963 1.2621
H -2.0762 -2.1685 -0.2835
C -2.9277 0.3359 -1.3128
N -1.9602 -0.0512 -0.3044
C -0.6343 0.1429 -0.6647
C 2.2791 1.2595 1.3446
H -3.9162 0.3969 -0.8619
H 2.1116 2.1147 0.6786
H -2.9683 -0.3745 -2.1480
H 0.4281 0.7352 1.5360
C 0.4225 -0.6152 -0.3286
H 2.7719 -0.8116 1.1885
H 3.7428 0.2447 0.1713
H -2.6685 1.3165 -1.7065
C 1.8329 -0.2419 -0.6792
H 0.2830 -1.5250 0.2427
H 2.2876 -1.0552 -1.2503
C 2.7268 0.0575 0.5284
H 3.0605 1.5420 2.0482
H -0.4758 1.0428 -1.2502
C -2.2711 -1.2973 0.3564
O 1.1277 1.0114 2.1348

### CN(C)/C=C/CCCl, C6H12ClN

Rotational constants (GHz): 6.077, 0.493, 0.474

20
C6H12ClN
C -0.3865 -0.4318 0.1402
C 2.9517 -0.5130 -0.6719
H 3.2743 0.5234 -0.6219
H -2.0973 1.9906 1.6143
H -2.4804 -1.5264 1.1424
H 0.6383 1.2322 -0.6558
H -1.6757 1.9841 -0.1115
H -3.1680 -0.0725 1.8719
C -2.6133 -0.4539 1.0166
Cl 4.2170 -1.3985 -1.5784
H -0.4532 -1.5146 0.1580
C 0.5635 0.1534 -0.6064
H -0.4026 2.0536 1.1214
H 1.3153 -1.6949 -1.3786
H 1.6872 -0.2983 -2.3771
C -1.3765 1.6300 0.8840
N -1.3154 0.1895 0.9571
C 1.5968 -0.6418 -1.3455
H -3.2072 -0.2818 0.1104
H 2.9321 -0.9293 0.3308